Calculated geometry (isolated molecules, Å, at the energy minimum):

36
C14H18N2O2
N 1.9886 -2.7675 1.9340
C -0.9811 -0.6742 -0.6244
C 2.1838 -1.8352 0.8871
O 0.1803 4.8159 -1.4424
H -0.3214 0.5425 -2.9766
C -0.0853 3.4864 -1.3319
H -0.8312 -1.2098 -1.5730
H 1.0089 -5.6158 2.9707
C -0.3481 1.2409 -2.1494
C -2.4334 -0.8156 -0.2568
C 1.0841 -4.5742 3.2710
H -0.4017 3.7531 0.7652
C -0.6754 1.7025 0.1753
H -3.1225 -0.5298 -1.0430
H 0.2217 -4.3434 3.8931
C 0.4875 5.2997 -2.7341
H -2.2493 -1.5115 1.7283
C -0.3916 3.0358 -0.0431
N -0.1327 -1.2246 0.4236
H 1.5691 -0.4635 -0.5313
H 3.2185 -1.6376 0.6569
H 0.6687 6.3631 -2.6204
C -0.6557 0.7832 -0.8793
H 2.6883 -2.7742 2.6542
H -3.9696 -1.2890 1.0909
C 1.0239 -3.7167 2.0306
H 1.3820 4.8189 -3.1341
C -0.0646 2.5887 -2.3913
H -0.4207 -2.1565 0.7107
H -0.9112 1.3540 1.1720
H 0.1718 2.9095 -3.3938
H -0.3451 5.1436 -3.4226
O 0.1481 -3.8775 1.1904
C 1.2306 -1.1648 0.2206
H 1.9901 -4.4276 3.8549
C -2.9051 -1.2287 0.9177

Structure: C=C[C@H](N/C=C\NC(C)=O)c1ccc(OC)cc1

32
C14H11N5O2
C 2.7535 3.3222 -0.3810
H -4.2405 -2.7818 1.4310
C -0.9144 0.3946 -0.3539
C 0.2351 0.8645 0.2231
N 0.2370 -2.4752 -0.1342
H -1.0910 2.3740 -3.1061
N 2.0620 -3.7480 0.7318
H 2.9684 4.7311 -2.0064
C -0.7231 1.9552 -2.1789
H 0.4748 -2.3516 3.1985
C -1.4013 0.9417 -1.5658
C -1.2589 -1.2366 1.3360
N 1.7515 -3.3990 1.9835
H -2.3099 0.5348 -1.9853
C 1.2187 3.5106 -2.2054
O -2.2540 -2.6253 2.9865
C 0.7093 -2.6048 2.1747
C 2.3643 3.9394 -1.5889
N 2.0885 2.3502 0.2045
H 3.6571 3.6490 0.1192
N -3.4778 -2.2116 1.1163
H 1.5816 -3.5877 -1.2460
H -3.5139 -1.7393 0.2328
C 0.4714 2.4708 -1.6147
O -1.6950 -0.6038 0.1599
C -2.3940 -2.0966 1.9022
H 0.8802 3.9521 -3.1337
C 1.3021 -3.2807 -0.2485
H -1.0247 -0.5027 2.1116
C -0.0568 -2.1301 1.1035
H 0.6509 0.4672 1.1365
C 0.9490 1.9174 -0.4028

Structure: NC(=O)[C@H](Oc1ccc2cccnc2c1)c1cnncn1

26
C9H10N4O3
H -1.0622 -1.1058 -0.5729
C -3.5823 1.3622 -1.6922
O 0.3487 -0.3443 2.1232
H 2.1227 -3.8146 1.0542
C 1.1558 -1.1794 -0.4328
O 0.9782 -2.5323 -0.0505
H -4.6491 3.2186 -1.4689
H 3.1526 -1.5423 2.2151
C 1.7118 -2.8119 1.1412
C 2.7873 -1.7369 1.2092
C -1.4294 1.3802 -1.0108
N -2.4391 0.6928 -1.5353
C -0.1657 -0.4882 -0.6101
N -2.6964 3.3900 -0.8109
O 1.7880 1.2765 2.0242
C -3.7130 2.6958 -1.3304
C -1.5550 2.7280 -0.6603
N 1.3402 0.2035 1.6607
H 2.7596 0.2094 0.1613
H 1.6737 -1.1558 -1.3977
H -0.7070 3.2568 -0.2474
N -0.1774 0.7668 -0.8113
H 1.0467 -2.7619 2.0027
C 2.0919 -0.5270 0.5905
H -4.4123 0.8199 -2.1249
H 3.6317 -2.0000 0.5741

Structure: O=[N+]([O-])[C@H]1CCO[C@H]1/C=N/c1cnccn1

26
C9H10N4O3
H -0.1674 3.1126 1.7284
C -0.5171 1.3477 0.5624
N -1.7926 0.6603 0.1761
C -0.7930 -1.5591 -2.1584
H -1.8296 2.5200 1.8676
C -0.2868 -2.6533 -2.8432
O -2.1699 -0.2749 0.8665
H 0.1175 -0.6657 1.0095
C 0.5458 0.3362 1.0516
H 0.0034 1.8837 3.8155
N 1.0184 -2.9475 -2.8411
C 1.8487 0.4049 0.2973
C -0.7866 2.2202 1.7927
H -0.2269 1.9023 -0.3211
C -0.3064 1.3340 2.9316
N -0.0037 -0.7494 -1.4485
H 2.5887 1.0532 0.7605
N 2.2025 -0.2140 -0.7595
H -0.9375 -3.3031 -3.4110
H -1.0638 0.5951 3.2021
O 0.8443 0.6962 2.3937
H -1.8488 -1.3200 -2.1703
H 2.8668 -2.3304 -2.1424
O -2.4045 1.1219 -0.7720
C 1.2941 -1.0392 -1.4378
C 1.8042 -2.1317 -2.1502

Structure: O=[N+]([O-])[C@H]1CCO[C@@H]1/C=N\c1cnccn1